Reaction enthalpies from bond strengths, calculated (gas phase, 298.15 K, bond dissociation enthalpies in kJ/mol, ±1.9 kJ/mol):

NC(=O)C(Cl)Cl + hydrogen peroxide, OO → OC(Cl)Cl + NC(=O)O; broken C-C in NC(=O)C(Cl)Cl 334.2, O-O in hydrogen peroxide, OO 209.5; formed C-O in OC(Cl)Cl 398.7, C-O in NC(=O)O 457.1; ΔH 543.7 - 855.8 = -312.1 kJ/mol